# Computed bonds broken and formed (isolated molecules, 298.15 K, bond dissociation enthalpies in kcal/mol, machine-learned potential, ±0.5 kcal/mol)

CN(C)C(=O)CF + C → CCC(=O)N(C)C + F: ΔH -12.4 kcal/mol
  broken: C-F in CN(C)C(=O)CF 106.1, C-H in C 104.7
  formed: C-C in CCC(=O)N(C)C 86.9, F-H in F 136.3

ONc1cn[nH]c1 + ClCl → Cl + ONc1cn[nH]c1Cl: ΔH -26.2 kcal/mol
  broken: H-C in ONc1cn[nH]c1 120.4, Cl-Cl in ClCl 57.8
  formed: H-Cl in Cl 103.0, C-Cl in ONc1cn[nH]c1Cl 101.4

C#CC1CC(=O)N(N)C1 + Cl → NN1CC(Cl)CC1=O + C#C: ΔH 10.0 kcal/mol
  broken: C-C in C#CC1CC(=O)N(N)C1 122.5, Cl-H in Cl 103.0
  formed: C-Cl in NN1CC(Cl)CC1=O 82.3, C-H in C#C 133.2

CCC(C)(C)P(C)C + Cl → CCC(C)(C)Cl + CPC: ΔH 3.9 kcal/mol
  broken: C-P in CCC(C)(C)P(C)C 66.7, Cl-H in Cl 103.0
  formed: C-Cl in CCC(C)(C)Cl 85.7, P-H in CPC 80.1